**Bond lengths and angles of CC(=O)c1cccc(/C=C\N(C)C)c1 (calculated, isolated molecules, atoms numbered as in the SMILES, hydrogens last)**

bond	length (Å)
C1-C2	1.508
C2=O3	1.215
C2-C4	1.495
C4:C5	1.397
C5:C6	1.386
C6:C7	1.391
C7:C8	1.398
C8-C9	1.464
C9=C10	1.347
C10-N11	1.401
N11-C12	1.458
N11-C13	1.452
C8:C14	1.401
C14:C4	1.392

angle	value (degrees)
C1-C2-O3	120.8
C1-C2-C4	118.5
O3-C2-C4	120.7
C2-C4-C5	118.6
C2-C4-C14	121.4
C5-C4-C14	120.0
C4-C5-C6	119.6
C5-C6-C7	120.2
C6-C7-C8	121.2
C7-C8-C9	119.4
C7-C8-C14	118.0
C9-C8-C14	122.5
C8-C9-C10	129.3
C9-C10-N11	127.8